Calculated bond strengths (gas phase, 298.15 K, some bonds left out, ±1.9 kJ/mol)

CCOc1cnncn1

bond	radicals formed	bond dissociation enthalpy (kJ/mol)
C-H	CCOc1cnn[c]n1 + [H] (hydrogen atom)	458.6
C-H	CCOc1[c]nncn1 + [H] (hydrogen atom)	454.7
C-O	CC[O] + [c]1cnncn1	440.9
C-H	[CH2]COc1cnncn1 + [H] (hydrogen atom)	431.5
C-H	C[CH]Oc1cnncn1 + [H] (hydrogen atom)	409.6
C-C	[CH3] (methyl radical) + [CH2]Oc1cnncn1	379.6
C-O	[CH2]C (ethyl radical) + [O]c1cnncn1	327.4

C#Cc1[nH]ncc1F

bond	radicals formed	bond dissociation enthalpy (kJ/mol)
C-C	[C]#C + Fc1[c][nH]nc1	617.5
C-F	C#Cc1[c]cn[nH]1 + [F] (fluorine atom)	531.9
C-H	C#Cc1[nH]n[c]c1F + [H] (hydrogen atom)	497.7
N-H	C#CC1=C(F)C=N[N]1 + [H] (hydrogen atom)	441.4

N#Cn1cnc(F)n1

bond	radicals formed	bond dissociation enthalpy (kJ/mol)
C-F	N#Cn1cn[c]n1 + [F] (fluorine atom)	550.0
C-H	N#Cn1[c]nc(F)n1 + [H] (hydrogen atom)	505.0
C-N	[C]#N + FC1=N[N]C=N1	440.5

Oc1coc(Cl)n1

bond	radicals formed	bond dissociation enthalpy (kJ/mol)
C-H	Oc1[c]oc(Cl)n1 + [H] (hydrogen atom)	513.7
C-O	[OH] (hydroxyl radical) + Clc1n[c]co1	494.5
C-Cl	Oc1co[c]n1 + [Cl] (chlorine atom)	416.8
O-H	[O]c1coc(Cl)n1 + [H] (hydrogen atom)	347.0

CSc1cocc1C

bond	radicals formed	bond dissociation enthalpy (kJ/mol)
C-H	CSc1[c]occ1C + [H] (hydrogen atom)	501.8
C-H	CSc1co[c]c1C + [H] (hydrogen atom)	497.9
C-C	CSc1[c]coc1 + [CH3] (methyl radical)	467.1
C-H	[CH2]Sc1cocc1C + [H] (hydrogen atom)	395.6
C-S	C[S] + Cc1[c]coc1	388.4
C-H	[CH2]c1cocc1SC + [H] (hydrogen atom)	377.4
C-S	[CH3] (methyl radical) + Cc1cocc1[S]	266.3

COC(=O)OCS(C)=O

bond	radicals formed	bond dissociation enthalpy (kJ/mol)
C-O	C[O] (methoxy radical) + CS(=O)CO[C]=O	430.6
C-H	[CH2]S(=O)COC(=O)OC + [H] (hydrogen atom)	424.5
C-H	[CH2]OC(=O)OCS(C)=O + [H] (hydrogen atom)	420.2
C-H	COC(=O)O[CH]S(C)=O + [H] (hydrogen atom)	413.5
C-O	[CH3] (methyl radical) + CS(=O)COC([O])=O	375.1
C-O	COC([O])=O + [CH2]S(C)=O	357.6
C-S	COC(=O)OC[S]=O + [CH3] (methyl radical)	229.1
C-S	[CH2]OC(=O)OC + C[S]=O	209.6

NCc1nccc(N)n1

bond	radicals formed	bond dissociation enthalpy (kJ/mol)
C-H	NCc1nc[c]c(N)n1 + [H] (hydrogen atom)	478.8
C-N	NCc1n[c]ccn1 + [NH2] (amino radical)	448.7
C-H	NCc1n[c]cc(N)n1 + [H] (hydrogen atom)	447.9
N-H	[NH]c1ccnc(CN)n1 + [H] (hydrogen atom)	419.0
N-H	[NH]Cc1nccc(N)n1 + [H] (hydrogen atom)	417.2
C-C	[CH2]N + Nc1ccn[c]n1	395.5
C-H	N[CH]c1nccc(N)n1 + [H] (hydrogen atom)	322.9
C-N	[NH2] (amino radical) + [CH2]c1nccc(N)n1	321.7